## Computed effects of one substituent (isolated molecules, 298.15 K, ±0.5 kcal/mol)

### Bond dissociation enthalpy

| substituent | molecule | product | bond dissociation enthalpy (kcal/mol) |
| --- | --- | --- | --- |
| tert-butyl | CC(C)(C)CC#CCCc1ccccc1 | CC(C)(C)CC#C[CH]Cc1ccccc1 + [H] | 87.9 |
| dimethylamino | CN(C)CC#CCCc1ccccc1 | CN(C)CC#C[CH]Cc1ccccc1 + [H] | 88.0 |
| cyclopropyl | C(#CCC1CC1)CCc1ccccc1 | C(#CCC1CC1)[CH]Cc1ccccc1 + [H] | 88.4 |
| aminomethyl | NCCC#CCCc1ccccc1 | NCCC#C[CH]Cc1ccccc1 + [H] | 88.6 |
| mercapto | SCC#CCCc1ccccc1 | SCC#C[CH]Cc1ccccc1 + [H] | 88.6 |
| H | CC#CCCc1ccccc1 | CC#C[CH]Cc1ccccc1 + [H] | 89.0 |
| methylsulfonyl | CS(=O)(=O)CC#CCCc1ccccc1 | CS(=O)(=O)CC#C[CH]Cc1ccccc1 + [H] | 89.6 |
| cyano | N#CCC#CCCc1ccccc1 | N#CCC#C[CH]Cc1ccccc1 + [H] | 90.9 |

| substituent | molecule | product | bond dissociation enthalpy (kcal/mol) |
| --- | --- | --- | --- |
| H | CC(=N)OCCF | CC(=N)[O] + [CH2]CF | 80.0 |
| tert-butyl | CC(C)(C)CC(=N)OCCF | CC(C)(C)CC(=N)[O] + [CH2]CF | 80.5 |
| 4-nitrophenyl | N=C(Cc1ccc([N+](=O)[O-])cc1)OCCF | N=C([O])Cc1ccc([N+](=O)[O-])cc1 + [CH2]CF | 81.1 |
| 4-cyanophenyl | N#Cc1ccc(CC(=N)OCCF)cc1 | N#Cc1ccc(CC(=N)[O])cc1 + [CH2]CF | 81.1 |
| 4-methylphenyl | Cc1ccc(CC(=N)OCCF)cc1 | Cc1ccc(CC(=N)[O])cc1 + [CH2]CF | 81.3 |
| vinyl | C=CCC(=N)OCCF | C=CCC(=N)[O] + [CH2]CF | 81.4 |
| nitro | N=C(C[N+](=O)[O-])OCCF | N=C([O])C[N+](=O)[O-] + [CH2]CF | 81.7 |
| phenoxy | N=C(COc1ccccc1)OCCF | N=C([O])COc1ccccc1 + [CH2]CF | 84.1 |

### Hydration of the carbonyl group with O

| substituent | molecule | product | reaction enthalpy (kcal/mol) |
| --- | --- | --- | --- |
| amino | CC(=O)CN | CC(O)(O)CN | -8.6 |
| chloro | CC(=O)CCl | CC(O)(O)CCl | -8.0 |
| cyano | CC(=O)CC#N | CC(O)(O)CC#N | -7.7 |
| 4-cyanophenyl | CC(=O)Cc1ccc(C#N)cc1 | CC(O)(O)Cc1ccc(C#N)cc1 | -7.3 |
| ethynyl | C#CCC(C)=O ((2-oxopropyl)acetylene) | C#CCC(C)(O)O | -7.1 |
| hydroxy | CC(=O)CO | CC(O)(O)CO | -6.6 |
| dimethylphosphino | CC(=O)CP(C)C | CP(C)CC(C)(O)O | -5.8 |
| dihydroxyboryl | CC(=O)CB(O)O | CC(O)(O)CB(O)O | -3.7 |